**Calculated bonds broken and formed (isolated molecules, 298.15 K, bond dissociation enthalpies in kJ/mol, ±2 kJ/mol)**

O=C(O)c1ccc(O)[nH]1 + S → Oc1ccc(S)[nH]1 + O=CO
Broken: C-C in O=C(O)c1ccc(O)[nH]1 499.4, S-H in S 380.5
Formed: C-S in Oc1ccc(S)[nH]1 403.5, C-H in O=CO 411.6
ΔH = 879.9 - 815.1 = 64.8 kJ/mol

O=C(O)c1ccc([N+](=O)[O-])[nH]1 + N → N[N+](=O)[O-] + O=C(O)c1ccc[nH]1
Broken: N-C in O=C(O)c1ccc([N+](=O)[O-])[nH]1 327.5, N-H in N 448.6
Formed: N-N in N[N+](=O)[O-] 215.4, C-H in O=C(O)c1ccc[nH]1 496.6
ΔH = 776.1 - 712.0 = 64.1 kJ/mol